# Geometry and vibrations of Nc1ccc(CSC(=O)CC(=O)O)cc1, C10H11NO3S, calculated (isolated molecules, Å, at the energy minimum)

26
Nc1ccc(CSC(=O)CC(=O)O)cc1
C 1.313 0.326 -1.835
H -0.555 -0.079 -0.886
H 3.689 2.437 -0.669
H -0.094 2.255 2.055
H 1.121 -0.355 -2.654
N 3.496 0.822 -2.772
H -3.856 -1.836 1.902
H -2.563 -4.688 0.412
C -2.770 -1.848 1.822
H 2.004 2.717 1.101
C -2.291 -0.474 1.408
C -0.430 1.534 1.313
O -2.854 -4.085 1.108
H 4.133 1.592 -2.889
C 2.520 1.031 -1.794
O -2.882 0.192 0.595
O -1.719 -2.658 -0.198
S -0.794 -0.001 2.210
C 0.367 0.485 -0.836
C 1.803 2.043 0.277
C 2.756 1.891 -0.724
C -2.374 -2.870 0.784
H 3.129 0.518 -3.659
C 0.598 1.350 0.235
H -2.357 -2.155 2.783
H -1.390 1.858 0.912

Vibrational wavenumbers, cm⁻¹: 19, 24, 36, 42, 59, 104, 158, 190, 201, 272, 277, 326, 362, 389, 410, 415, 484, 510, 519, 533, 555, 629, 638, 649, 658, 701, 751, 763, 787, 828, 837, 857, 884, 891, 952, 964, 977, 1033, 1086, 1094, 1146, 1160, 1189, 1204, 1228, 1235, 1278, 1306, 1309, 1342, 1362, 1399, 1453, 1457, 1474, 1560, 1635, 1657, 1675, 1745, 1825, 3063, 3072, 3128, 3129, 3166, 3172, 3182, 3189, 3566, 3668, 3769
Zero-point energy: 125.2 kcal/mol
Entropy at 298.15 K (vibrations below 60 cm^-1 counted as 60): 516.6 J/(mol K)
Rotational constants (GHz): 0.968, 0.277, 0.233